## Effects of one substituent, calculated (gas phase, 298.15 K, ±3 kJ/mol)

### Bond dissociation enthalpy

substituent	molecule	product	bond dissociation enthalpy (kJ/mol)
aminomethyl	CS(=O)(=O)c1ccc(CN)nc1	CS(=O)(=O)c1[c]cc(CN)nc1 + [H]	474
tert-butyl	CC(C)(C)c1ccc(S(C)(=O)=O)cn1	CC(C)(C)c1c[c]c(S(C)(=O)=O)cn1 + [H]	475
cyclopropyl	CS(=O)(=O)c1ccc(C2CC2)nc1	CS(=O)(=O)c1[c]cc(C2CC2)nc1 + [H]	476
phenyl	CS(=O)(=O)c1ccc(-c2ccccc2)nc1	CS(=O)(=O)c1[c]cc(-c2ccccc2)nc1 + [H]	476
H	3-methylsulfonylpyridine, CS(=O)(=O)c1cccnc1	CS(=O)(=O)c1[c]ccnc1 + [H]	476
vinyl	C=Cc1ccc(S(C)(=O)=O)cn1	C=Cc1c[c]c(S(C)(=O)=O)cn1 + [H]	476
hydroxymethyl	CS(=O)(=O)c1ccc(CO)nc1	CS(=O)(=O)c1[c]cc(CO)nc1 + [H]	477
ethynyl	C#Cc1ccc(S(C)(=O)=O)cn1	C#Cc1c[c]c(S(C)(=O)=O)cn1 + [H]	477
chloro	CS(=O)(=O)c1ccc(Cl)nc1	CS(=O)(=O)c1[c]cc(Cl)nc1 + [H]	479
acetoxy	CC(=O)Oc1ccc(S(C)(=O)=O)cn1	CC(=O)Oc1c[c]c(S(C)(=O)=O)cn1 + [H]	479
fluoro	CS(=O)(=O)c1ccc(F)nc1	CS(=O)(=O)c1[c]cc(F)nc1 + [H]	480
nitro	CS(=O)(=O)c1ccc([N+](=O)[O-])nc1	CS(=O)(=O)c1[c]cc([N+](=O)[O-])nc1 + [H]	480

### Hydration of the carbonyl group with O

substituent,molecule,product,reaction enthalpy (kJ/mol)
methoxy,C=C(C)CC(=O)CC(O)OC,C=C(C)CC(O)(O)CC(O)OC,-34
4-cyanophenyl,C=C(C)CC(=O)CC(O)c1ccc(C#N)cc1,C=C(C)CC(O)(O)CC(O)c1ccc(C#N)cc1,-27
cyclopropyl,C=C(C)CC(=O)CC(O)C1CC1,C=C(C)CC(O)(O)CC(O)C1CC1,-24
phenyl,C=C(C)CC(=O)CC(O)c1ccccc1,C=C(C)CC(O)(O)CC(O)c1ccccc1,-22
hydroxymethyl,C=C(C)CC(=O)CC(O)CO,C=C(C)CC(O)(O)CC(O)CO,-20
H,C=C(C)CC(=O)CCO,C=C(C)CC(O)(O)CCO,-17

### Hydrolysis of the C(=O)-N bond with O

substituent,molecule,product,reaction enthalpy (kJ/mol)
methyl,CCC(=O)N(C)CCc1ccccc1,CCC(=O)O + CNCCc1ccccc1,26
tert-butyl,CN(CCc1ccccc1)C(=O)CC(C)(C)C,CC(C)(C)CC(=O)O + CNCCc1ccccc1,27
amino,CN(CCc1ccccc1)C(=O)CN,CNCCc1ccccc1 + NCC(=O)O,29
vinyl,C=CCC(=O)N(C)CCc1ccccc1,C=CCC(=O)O + CNCCc1ccccc1,30
methoxy,COCC(=O)N(C)CCc1ccccc1,CNCCc1ccccc1 + COCC(=O)O,31
aminomethyl,CN(CCc1ccccc1)C(=O)CCN,CNCCc1ccccc1 + NCCC(=O)O,31
fluoro,CN(CCc1ccccc1)C(=O)CF,CNCCc1ccccc1 + O=C(O)CF,35
trifluoromethyl,CN(CCc1ccccc1)C(=O)CC(F)(F)F,CNCCc1ccccc1 + O=C(O)CC(F)(F)F,35
mercapto,CN(CCc1ccccc1)C(=O)CS,CNCCc1ccccc1 + O=C(O)CS,35
cyano,CN(CCc1ccccc1)C(=O)CC#N,CNCCc1ccccc1 + N#CCC(=O)O,41
bromo,CN(CCc1ccccc1)C(=O)CBr,CNCCc1ccccc1 + O=C(O)CBr,42
carboxy,CN(CCc1ccccc1)C(=O)CC(=O)O,CNCCc1ccccc1 + O=C(O)CC(=O)O,47